Reaction enthalpies from bond strengths, computed (gas phase, 298.15 K, bond dissociation enthalpies in kcal/mol, from a machine-learned potential, ±0.5 kcal/mol)

O=[N+]([O-])c1cccs1 + CCl → Cc1ccc([N+](=O)[O-])s1 + Cl: ΔH -10.7 kcal/mol
  broken: C-H in O=[N+]([O-])c1cccs1 117.7, C-Cl in CCl 83.6
  formed: C-C in Cc1ccc([N+](=O)[O-])s1 109.0, H-Cl in Cl 103.0

OCc1ccc(CO)s1 + C → CC(O)c1ccc(CO)s1 + [H][H]: ΔH 8.8 kcal/mol
  broken: C-H in OCc1ccc(CO)s1 82.3, C-H in C 104.7
  formed: C-C in CC(O)c1ccc(CO)s1 74.1, H-H in [H][H] 104.1

C#Cc1ccncn1 + Cl → Clc1ccncn1 + C#C: ΔH 9.7 kcal/mol
  broken: C-C in C#Cc1ccncn1 132.0, Cl-H in Cl 103.0
  formed: C-Cl in Clc1ccncn1 92.1, C-H in C#C 133.2